# Calculated bond strengths (isolated molecules, 298.15 K, ±2 kJ/mol)

## CC(C)(CC(N)=O)C1CC1

bond: radicals formed; bond dissociation enthalpy (kJ/mol)
N-H: CC(C)(CC([NH])=O)C1CC1 + hydrogen atom ([H]); 469
C-H: CC(C)(CC(N)=O)C1[CH]C1 + hydrogen atom ([H]); 454
C-H: CC(C)(CC(N)=O)[C]1CC1 + hydrogen atom ([H]); 440
C-H: [CH2]C(C)(CC(N)=O)C1CC1 + hydrogen atom ([H]); 428
C-N: CC(C)(C[C]=O)C1CC1 + amino radical ([NH2]); 410
C-H: CC(C)([CH]C(N)=O)C1CC1 + hydrogen atom ([H]); 400
C-C: C[C](C)CC(N)=O + [CH]1CC1; 396
C-C: [CH2]C(C)(C)C1CC1 + N[C]=O; 367
C-C: methyl radical ([CH3]) + C[C](CC(N)=O)C1CC1; 349
C-C: C[C](C)C1CC1 + [CH2]C(N)=O; 340

## C=CCNCC(C)C

C-H: [CH]=CCNCC(C)C + hydrogen atom ([H]); 465
C-H: C=[C]CNCC(C)C + hydrogen atom ([H]); 455
C-H: [CH2]C(C)CNCC=C + hydrogen atom ([H]); 426
C-H: C=CCNC[C](C)C + hydrogen atom ([H]); 405
N-H: C=CC[N]CC(C)C + hydrogen atom ([H]); 393
C-C: vinyl radical ([CH]=C) + [CH2]NCC(C)C; 386
C-H: C=CCN[CH]C(C)C + hydrogen atom ([H]); 386
C-C: C=CCNC[CH]C + methyl radical ([CH3]); 371
C-N: C=CC[NH] + [CH2]C(C)C; 348
C-C: [CH2]NCC=C + isopropyl radical (C[CH]C); 336
C-H: C=C[CH]NCC(C)C + hydrogen atom ([H]); 323
C-N: allyl radical ([CH2]C=C) + CC(C)C[NH]; 282

## CS(=O)(=O)c1cc(C2CC2)on1

C-C: CS(=O)(=O)c1c[c]on1 + [CH]1CC1; 517
C-H: CS(=O)(=O)c1[c]c(C2CC2)on1 + hydrogen atom ([H]); 516
C-H: CS(=O)(=O)c1cc(C2[CH]C2)on1 + hydrogen atom ([H]); 457
C-H: [CH2]S(=O)(=O)c1cc(C2CC2)on1 + hydrogen atom ([H]); 440
C-H: CS(=O)(=O)c1cc([C]2CC2)on1 + hydrogen atom ([H]); 417
C-S: C[S](=O)=O + [c]1cc(C2CC2)on1; 343
C-S: methyl radical ([CH3]) + O=[S](=O)c1cc(C2CC2)on1; 312

## CC(=O)OC1CCC(Cc2ccccc2)CC1

C-H: CC(=O)OC1CCC(Cc2cc[c]cc2)CC1 + hydrogen atom ([H]); 472
C-H: CC(=O)OC1CCC(Cc2c[c]ccc2)CC1 + hydrogen atom ([H]); 470
C-H: CC(=O)OC1CCC(Cc2[c]cccc2)CC1 + hydrogen atom ([H]); 470
C-C: [CH2]C1CCC(OC(C)=O)CC1 + phenyl radical ([c]1ccccc1); 433
C-O: acetyl radical (C[C]=O) + [O]C1CCC(Cc2ccccc2)CC1; 421
C-H: CC(=O)OC1[CH]CC(Cc2ccccc2)CC1 + hydrogen atom ([H]); 419
C-H: CC(=O)O[C]1CCC(Cc2ccccc2)CC1 + hydrogen atom ([H]); 417
C-H: CC(=O)OC1C[CH]C(Cc2ccccc2)CC1 + hydrogen atom ([H]); 416
C-H: [CH2]C(=O)OC1CCC(Cc2ccccc2)CC1 + hydrogen atom ([H]); 413
C-H: CC(=O)OC1CC[C](Cc2ccccc2)CC1 + hydrogen atom ([H]); 409
C-C: methyl radical ([CH3]) + O=[C]OC1CCC(Cc2ccccc2)CC1; 391
C-O: CC([O])=O + [CH]1CCC(Cc2ccccc2)CC1; 381
C-H: CC(=O)OC1CCC([CH]c2ccccc2)CC1 + hydrogen atom ([H]); 370
C-C: CC(=O)OC1CC[CH]CC1 + benzyl radical ([CH2]c1ccccc1); 325

## COC(=O)COC(=O)NCCN

N-H: COC(=O)COC(=O)[N]CCN + hydrogen atom ([H]); 455
C-N: COC(=O)CO[C]=O + [NH]CCN; 437
C-O: COC(=O)C[O] + NCCN[C]=O; 425
N-H: COC(=O)COC(=O)NCC[NH] + hydrogen atom ([H]); 424
C-O: methoxy radical (C[O]) + NCCNC(=O)OC[C]=O; 421
C-H: [CH2]OC(=O)COC(=O)NCCN + hydrogen atom ([H]); 418
C-N: COC(=O)COC([NH])=O + [CH2]CN; 415
C-H: COC(=O)COC(=O)N[CH]CN + hydrogen atom ([H]); 394
C-H: COC(=O)COC(=O)NC[CH]N + hydrogen atom ([H]); 388
C-H: COC(=O)[CH]OC(=O)NCCN + hydrogen atom ([H]); 386
C-C: CO[C]=O + [CH2]OC(=O)NCCN; 382
C-O: methyl radical ([CH3]) + NCCNC(=O)OCC([O])=O; 375
C-N: [CH2]CNC(=O)OCC(=O)OC + amino radical ([NH2]); 369
C-O: [CH2]C(=O)OC + NCCNC([O])=O; 348
C-C: [CH2]NC(=O)OCC(=O)OC + [CH2]N; 330

## C=CC(OC(=O)CCl)C1CO1

C-H: [CH]=CC(OC(=O)CCl)C1CO1 + hydrogen atom ([H]); 467
C-H: C=[C]C(OC(=O)CCl)C1CO1 + hydrogen atom ([H]); 459
C-H: C=CC(OC(=O)CCl)[C]1CO1 + hydrogen atom ([H]); 435
C-H: C=CC(OC(=O)CCl)C1[CH]O1 + hydrogen atom ([H]); 435
C-O: C=CC([O])C1CO1 + O=[C]CCl; 414
C-C: vinyl radical ([CH]=C) + O=C(CCl)O[CH]C1CO1; 408
C-H: C=CC(OC(=O)[CH]Cl)C1CO1 + hydrogen atom ([H]); 384
C-C: C=CC(O[C]=O)C1CO1 + [CH2]Cl; 366
C-H: C=C[C](OC(=O)CCl)C1CO1 + hydrogen atom ([H]); 358
C-C: C=C[CH]OC(=O)CCl + [CH]1CO1; 335
C-Cl: [CH2]C(=O)OC(C=C)C1CO1 + chlorine atom ([Cl]); 318
C-O: C=C[CH]C1CO1 + [O]C(=O)CCl; 310

## COC1CN([N+](=O)[O-])CCO1

C-H: COC1CN([N+](=O)[O-])C[CH]O1 + hydrogen atom ([H]); 408
C-H: [CH2]OC1CN([N+](=O)[O-])CCO1 + hydrogen atom ([H]); 406
C-H: COC1[CH]N([N+](=O)[O-])CCO1 + hydrogen atom ([H]); 400
C-H: CO[C]1CN([N+](=O)[O-])CCO1 + hydrogen atom ([H]); 400
C-H: COC1CN([N+](=O)[O-])[CH]CO1 + hydrogen atom ([H]); 391
C-O: methoxy radical (C[O]) + O=[N+]([O-])N1C[CH]OCC1; 377
C-O: methyl radical ([CH3]) + [O]C1CN([N+](=O)[O-])CCO1; 353
N-N: COC1C[N]CCO1 + O=[N+][O-]; 197

## N#Cc1cccc(OCBr)c1

C-C: [C]#N + BrCOc1c[c]ccc1; 557
C-H: N#Cc1[c]ccc(OCBr)c1 + hydrogen atom ([H]); 483
C-H: N#Cc1[c]c(OCBr)ccc1 + hydrogen atom ([H]); 480
C-H: N#Cc1c[c]cc(OCBr)c1 + hydrogen atom ([H]); 475
C-H: N#Cc1cc[c]c(OCBr)c1 + hydrogen atom ([H]); 474
C-O: N#Cc1c[c]ccc1 + [O]CBr; 419
C-H: N#Cc1cccc(O[CH]Br)c1 + hydrogen atom ([H]); 408
C-O: N#Cc1cccc([O])c1 + [CH2]Br; 286
C-Br: [CH2]Oc1cccc(C#N)c1 + bromine atom ([Br]); 285